**Conformers (computed, isolated molecules, atoms numbered as in the SMILES, hydrogens last, ±0.004 eV)**

**O=[N+]([O-])[C@@]12CCCC[C@]1(/C=N\O)CCC2**

conformer: shape | relative energy (eV)
1: O1-N2-C4-C5 152°; C8-C9-C10-N11 -69°; C10-N11-O12-H25 -179°; N2 on C4 equatorial; C15 on C4 axial; C10 on C9 axial; C13 on C9 equatorial | 0.000
2: O1-N2-C4-C5 -91°; C8-C9-C10-N11 -62°; C10-N11-O12-H25 179°; N2 on C4 axial; C15 on C4 equatorial; C10 on C9 equatorial; C13 on C9 axial | 0.061
3: O1-N2-C4-C5 -154°; C8-C9-C10-N11 104°; C10-N11-O12-H25 173°; N2 on C4 equatorial; C15 on C4 axial; C10 on C9 axial; C13 on C9 equatorial | 0.122

**O=[N+]([O-])[C@@]12CCCC[C@@H]1[C@@H](B(O)O)[C@@H](O)C[C@H]2Br**

1: O1-N2-C4-C5 50°; C9-C10-B11-O12 88°; C10-B11-O12-H29 5°; C10-B11-O13-H30 1°; C10-C14-O15-H32 89°; N2 on C4 axial; C17 on C4 equatorial; C10 on C9 axial; N2 on C4 equatorial; C5 on C4 axial; C8 on C9 equatorial; B11 on C10 equatorial; O15 on C14 axial; Br18 on C17 axial; hydrogen bond O12-H···O15 1.87 Å | 0.000
2: O1-N2-C4-C5 51°; C9-C10-B11-O12 15°; C10-B11-O12-H29 176°; C10-B11-O13-H30 -174°; C10-C14-O15-H32 75°; N2 on C4 axial; C17 on C4 equatorial; C10 on C9 axial; N2 on C4 equatorial; C5 on C4 axial; C8 on C9 equatorial; B11 on C10 equatorial; O15 on C14 axial; Br18 on C17 axial | 0.080
3: O1-N2-C4-C5 50°; C9-C10-B11-O12 -112°; C10-B11-O12-H29 -180°; C10-B11-O13-H30 180°; C10-C14-O15-H32 -40°; N2 on C4 axial; C17 on C4 equatorial; C10 on C9 axial; N2 on C4 equatorial; C5 on C4 axial; C8 on C9 equatorial; B11 on C10 equatorial; O15 on C14 axial; Br18 on C17 axial; hydrogen bond O15-H···O13 2.01 Å | 0.201

**O=[N+]([O-])[C@@]12CCCC[C@@H]1C[C@@H](O[C@@]1(O)CNCSC1)CC2**

1: O1-N2-C4-C5 -156°; C10-C11-O12-C13 -74°; C11-O12-C13-O14 -24°; O12-C13-O14-H34 89°; N2 on C4 axial; C21 on C4 equatorial; C10 on C9 axial; N2 on C4 equatorial; C5 on C4 axial; C8 on C9 equatorial; O12 on C11 axial; O12 on C13 axial; O14 on C13 equatorial | 0.000
2: O1-N2-C4-C5 35°; C10-C11-O12-C13 -167°; C11-O12-C13-O14 -72°; O12-C13-O14-H34 -84° | 0.107
3: O1-N2-C4-C5 23°; C10-C11-O12-C13 -132°; C11-O12-C13-O14 59°; O12-C13-O14-H34 58° | 0.119
4: O1-N2-C4-C5 -147°; C10-C11-O12-C13 -108°; C11-O12-C13-O14 56°; O12-C13-O14-H34 83° | 0.129
5: O1-N2-C4-C5 21°; C10-C11-O12-C13 -128°; C11-O12-C13-O14 60°; O12-C13-O14-H34 61° | 0.196

**O=[N+]([O-])[C@@]12CCCC[C@@H]1C[C@H](O[C@@]1(O)CNCSC1)CC2**

1: O1-N2-C4-C5 41°; C10-C11-O12-C13 125°; C11-O12-C13-O14 52°; O12-C13-O14-H34 -153° | 0.000
2: O1-N2-C4-C5 32°; C10-C11-O12-C13 109°; C11-O12-C13-O14 -58°; O12-C13-O14-H34 -81° | 0.010
3: O1-N2-C4-C5 -120°; C10-C11-O12-C13 133°; C11-O12-C13-O14 59°; O12-C13-O14-H34 -86° | 0.034
4: O1-N2-C4-C5 -151°; C10-C11-O12-C13 114°; C11-O12-C13-O14 54°; O12-C13-O14-H34 64° | 0.053
5: O1-N2-C4-C5 31°; C10-C11-O12-C13 137°; C11-O12-C13-O14 58°; O12-C13-O14-H34 -83° | 0.076

**O=[N+]([O-])[C@@]12CCCC[C@@H]1CCC2**

1: O1-N2-C4-C5 -94°; N2 on C4 equatorial; C12 on C4 axial; C10 on C9 equatorial | 0.000
2: O1-N2-C4-C5 -168° | 0.097
3: O1-N2-C4-C5 17° | 0.131

**O=[N+]([O-])[C@@]12CCCC[C@H]1CCC2**

1: O1-N2-C4-C5 50°; N2 on C4 axial; C12 on C4 equatorial; C10 on C9 equatorial | 0.000
2: O1-N2-C4-C5 48° | 0.210
3: O1-N2-C4-C5 -36° | 0.217